**Vibrations (calculated, gas phase, harmonic)**

CS[SiH2]CCC#N, C4H9NSSi

Vibrational wavenumbers, cm⁻¹: 34, 57, 84, 121, 137, 163, 200, 291, 370, 483, 512, 550, 666, 705, 719, 770, 839, 937, 940, 944, 976, 994, 1041, 1170, 1211, 1319, 1356, 1360, 1459, 1485, 1488, 1491, 2242, 2259, 2294, 3041, 3054, 3059, 3085, 3107, 3144, 3156
Zero-point energy: 318.9 kJ/mol
Entropy at 298.15 K (vibrations below 60 cm^-1 counted as 60): 418.3 J/(mol K)
Rotational constants (GHz): 3.294, 0.794, 0.720

COC(=O)[C@@]12CS[C@@H]1c1ncncc12, C9H8N2O2S

Vibrational wavenumbers, cm⁻¹: 24, 65, 94, 106, 138, 152, 193, 216, 295, 309, 347, 384, 410, 508, 564, 589, 605, 705, 712, 770, 785, 798, 842, 866, 905, 939, 949, 966, 1007, 1054, 1066, 1118, 1125, 1147, 1172, 1185, 1195, 1206, 1221, 1237, 1289, 1310, 1346, 1416, 1468, 1479, 1490, 1497, 1508, 1618, 1635, 1798, 3071, 3084, 3148, 3156, 3160, 3186, 3187, 3196
Zero-point energy: 424.7 kJ/mol
Entropy at 298.15 K (vibrations below 60 cm^-1 counted as 60): 460.0 J/(mol K)
Rotational constants (GHz): 0.904, 0.543, 0.406

COC(=O)[C@@]12CS[C@H]1c1ncncc12, C9H8N2O2S

Vibrational wavenumbers, cm⁻¹: 65, 76, 102, 126, 157, 188, 202, 231, 310, 337, 362, 387, 417, 483, 521, 577, 611, 637, 679, 687, 751, 814, 828, 862, 921, 944, 954, 982, 998, 1029, 1037, 1093, 1125, 1151, 1182, 1186, 1188, 1200, 1225, 1261, 1296, 1307, 1349, 1380, 1445, 1471, 1478, 1496, 1507, 1608, 1622, 1786, 3040, 3068, 3098, 3152, 3185, 3188, 3195, 3199
Zero-point energy: 423.2 kJ/mol
Entropy at 298.15 K (vibrations below 60 cm^-1 counted as 60): 451.7 J/(mol K)
Rotational constants (GHz): 0.987, 0.559, 0.472

CC(C)(C)c1cc(C(C)(C)C)[nH]n1, C11H20N2

Vibrational wavenumbers, cm⁻¹: 16, 29, 89, 123, 165, 226, 226, 230, 257, 278, 282, 288, 294, 319, 327, 349, 353, 376, 408, 448, 451, 512, 525, 562, 636, 720, 739, 812, 840, 854, 947, 948, 957, 958, 964, 964, 993, 1026, 1048, 1050, 1054, 1055, 1122, 1163, 1216, 1248, 1249, 1249, 1263, 1288, 1325, 1397, 1400, 1402, 1403, 1426, 1429, 1442, 1461, 1482, 1486, 1488, 1489, 1490, 1492, 1495, 1505, 1509, 1509, 1512, 1522, 1536, 1611, 3026, 3028, 3028, 3030, 3035, 3038, 3101, 3102, 3105, 3106, 3110, 3112, 3113, 3114, 3115, 3118, 3118, 3128, 3261, 3684
Zero-point energy: 776.2 kJ/mol
Entropy at 298.15 K (vibrations below 60 cm^-1 counted as 60): 493.3 J/(mol K)
Rotational constants (GHz): 1.719, 0.423, 0.398

O=C[C@@H]1C[C@H]2CCC[C@@H]1C2, C9H14O

Vibrational wavenumbers, cm⁻¹: 66, 118, 228, 262, 290, 329, 372, 428, 467, 530, 678, 697, 726, 808, 818, 852, 878, 895, 905, 932, 964, 982, 998, 1029, 1048, 1070, 1086, 1094, 1122, 1138, 1174, 1190, 1212, 1256, 1269, 1298, 1307, 1326, 1333, 1358, 1364, 1376, 1380, 1393, 1399, 1420, 1487, 1490, 1498, 1502, 1517, 1777, 2909, 3023, 3024, 3034, 3037, 3039, 3050, 3060, 3069, 3069, 3078, 3084, 3094, 3112
Zero-point energy: 567.1 kJ/mol
Entropy at 298.15 K (vibrations below 60 cm^-1 counted as 60): 377.2 J/(mol K)
Rotational constants (GHz): 2.586, 1.079, 0.969